Vibrations, calculated (gas phase, harmonic):

C[C@H]1C[C@H](O)C[C@H](S(=O)(=O)c2cccc(Cl)c2CO)N1/C=N/O, C14H19ClN2O5S

Harmonic vibrations (cm^-1): 25, 31, 46, 54, 87, 98, 115, 124, 136, 151, 172, 188, 201, 205, 219, 252, 262, 272, 292, 309, 315, 333, 343, 356, 368, 393, 396, 410, 427, 442, 488, 497, 513, 531, 538, 543, 558, 583, 592, 625, 653, 713, 754, 781, 800, 805, 814, 840, 852, 875, 941, 945, 952, 960, 973, 975, 1000, 1016, 1045, 1073, 1098, 1103, 1113, 1133, 1141, 1154, 1157, 1178, 1187, 1196, 1220, 1242, 1254, 1263, 1289, 1295, 1315, 1321, 1328, 1334, 1358, 1371, 1382, 1386, 1386, 1400, 1416, 1428, 1440, 1462, 1468, 1469, 1477, 1482, 1487, 1508, 1516, 1518, 1609, 1629, 1690, 3025, 3037, 3042, 3048, 3070, 3083, 3098, 3099, 3105, 3118, 3130, 3146, 3200, 3203, 3214, 3222, 3715, 3777, 3850
Zero-point energy: 877 kJ/mol
Entropy at 298.15 K (vibrations below 60 cm^-1 counted as 60): 644.8 J/(mol K)
Rotational constants (GHz): 0.391, 0.177, 0.157

C[C@H]1C[C@H](O)C[C@@H](S(=O)(=O)c2cccc(Cl)c2CO)N1/C=N\O, C14H19ClN2O5S

Harmonic vibrations (cm^-1): 23, 33, 46, 62, 79, 89, 108, 114, 119, 167, 175, 180, 181, 189, 210, 234, 238, 242, 258, 274, 294, 300, 321, 335, 357, 362, 366, 379, 400, 418, 447, 476, 489, 520, 528, 544, 564, 591, 615, 640, 662, 706, 753, 758, 787, 807, 813, 830, 879, 904, 926, 931, 945, 947, 988, 1006, 1012, 1016, 1036, 1039, 1093, 1101, 1113, 1116, 1138, 1150, 1168, 1177, 1194, 1199, 1224, 1229, 1244, 1250, 1281, 1286, 1296, 1321, 1334, 1344, 1352, 1360, 1367, 1375, 1391, 1411, 1421, 1439, 1441, 1458, 1463, 1475, 1479, 1480, 1499, 1510, 1512, 1544, 1609, 1629, 1726, 3040, 3043, 3048, 3067, 3074, 3076, 3092, 3106, 3123, 3134, 3145, 3158, 3184, 3199, 3215, 3221, 3841, 3845, 3851
Zero-point energy: 875 kJ/mol
Entropy at 298.15 K (vibrations below 60 cm^-1 counted as 60): 660.5 J/(mol K)
Rotational constants (GHz): 0.368, 0.159, 0.131

C[C@H]1C[C@@H](O)C[C@H](S(=O)(=O)c2cccc(Cl)c2CO)N1/C=N/O, C14H19ClN2O5S

Harmonic vibrations (cm^-1): 26, 35, 45, 52, 80, 100, 114, 134, 145, 155, 162, 177, 196, 210, 226, 234, 258, 261, 276, 278, 294, 317, 323, 336, 352, 361, 382, 401, 415, 442, 467, 482, 499, 511, 527, 538, 570, 583, 611, 641, 690, 728, 757, 776, 800, 811, 838, 840, 887, 905, 929, 946, 968, 984, 998, 1000, 1003, 1045, 1058, 1068, 1096, 1105, 1112, 1119, 1136, 1150, 1170, 1178, 1188, 1212, 1218, 1236, 1258, 1260, 1277, 1300, 1311, 1325, 1331, 1334, 1342, 1356, 1386, 1397, 1405, 1408, 1412, 1430, 1455, 1458, 1476, 1477, 1478, 1494, 1497, 1507, 1520, 1531, 1607, 1626, 1701, 3015, 3039, 3043, 3044, 3070, 3075, 3094, 3104, 3107, 3124, 3132, 3144, 3199, 3210, 3214, 3222, 3541, 3836, 3842
Zero-point energy: 877 kJ/mol
Entropy at 298.15 K (vibrations below 60 cm^-1 counted as 60): 651.1 J/(mol K)
Rotational constants (GHz): 0.348, 0.169, 0.133

OCC1(O[C@H]2CCCCS2)CCCCC1, C12H22O2S

Harmonic vibrations (cm^-1): 39, 69, 80, 138, 143, 171, 179, 212, 234, 263, 294, 326, 353, 360, 372, 404, 425, 446, 472, 505, 509, 530, 572, 634, 675, 712, 772, 786, 813, 841, 844, 863, 881, 915, 929, 940, 946, 978, 992, 998, 1034, 1054, 1068, 1077, 1098, 1103, 1109, 1118, 1142, 1160, 1178, 1181, 1195, 1227, 1267, 1273, 1279, 1298, 1299, 1305, 1326, 1336, 1353, 1369, 1376, 1381, 1388, 1391, 1392, 1400, 1403, 1410, 1443, 1470, 1476, 1479, 1486, 1487, 1489, 1494, 1499, 1501, 1508, 3002, 3015, 3024, 3029, 3031, 3035, 3037, 3040, 3042, 3052, 3060, 3068, 3074, 3076, 3082, 3084, 3085, 3089, 3094, 3110, 3114, 3704
Zero-point energy: 873 kJ/mol
Entropy at 298.15 K (vibrations below 60 cm^-1 counted as 60): 498.8 J/(mol K)
Rotational constants (GHz): 0.821, 0.415, 0.343